## Bond strengths of O=[N+]([O-])CC=Cc1ccccc1 (computed, gas phase, 298.15 K, ±0.5 kcal/mol)

| bond | radicals formed | bond dissociation enthalpy (kcal/mol) |
| --- | --- | --- |
| C-N | O=[N+][O-] + [CH2]C=Cc1ccccc1 | 41.7 |
| C-H | O=[N+]([O-])[CH]C=Cc1ccccc1 + [H] (hydrogen atom) | 79.0 |
| C-C | [CH2][N+](=O)[O-] + [CH]=Cc1ccccc1 | 101.0 |
| C-H | O=[N+]([O-])CC=[C]c1ccccc1 + [H] (hydrogen atom) | 104.5 |
| C-H | O=[N+]([O-])C[C]=Cc1ccccc1 + [H] (hydrogen atom) | 110.5 |
| C-H | O=[N+]([O-])CC=Cc1c[c]ccc1 + [H] (hydrogen atom) | 112.8 |
| C-H | O=[N+]([O-])CC=Cc1[c]cccc1 + [H] (hydrogen atom) | 113.0 |
| C-H | O=[N+]([O-])CC=Cc1cc[c]cc1 + [H] (hydrogen atom) | 113.1 |
| C-C | [CH]=CC[N+](=O)[O-] + [c]1ccccc1 (phenyl radical) | 117.4 |